## Computed binding of pairs of molecules (isolated molecules, best geometry found, against the relaxed molecules far apart, from a machine-learned potential, ±0.1 kcal/mol)

| pair | binding energy (kcal/mol) |
| --- | --- |
| C#CC(=C)C with CCl | 2.9 |
| OC[C@@H]1C=N1 with Cc1ccccc1 | 5.4 |
| C/C(S)=C/N with C1CCOC1 | 5.5 |
| CO[C@@H]1N[C@@H]1Br with Nc1ccccc1 | 6.3 |